Proton affinities of CSc1cnccc1F, computed (gas phase, 298.15 K, ±0.5 kcal/mol)

| ion formed | atom | proton affinity (kcal/mol) |
| --- | --- | --- |
| CSc1c[nH+]ccc1F | N | 220.3 |
| C[SH+]c1cnccc1F | S | 193.6 |